**Bond dissociation enthalpies, calculated (isolated molecules, 298.15 K, some bonds left out, machine-learned potential, ±0.6 kcal/mol)**

CC(=O)NCS(=O)(=O)O

bond,radicals formed,bond dissociation enthalpy (kcal/mol)
C-S,[CH2]NC(C)=O + O=[S](=O)O,75.2
O-S,CC(=O)NC[S](=O)=O + [OH],92.3
C-C,[CH3] + O=[C]NCS(=O)(=O)O,94.1
C-H,CC(=O)N[CH]S(=O)(=O)O + [H],97.0
C-H,[CH2]C(=O)NCS(=O)(=O)O + [H],98.8
C-N,C[C]=O + [NH]CS(=O)(=O)O,101.5
C-N,CC([NH])=O + [CH2]S(=O)(=O)O,101.5
N-H,CC(=O)[N]CS(=O)(=O)O + [H],110.7
O-H,CC(=O)NCS([O])(=O)=O + [H],113.3

CC(=S)c1ccc(F)cc1

bond,radicals formed,bond dissociation enthalpy (kcal/mol)
C-C,[CH3] + Fc1ccc([C]=S)cc1,83.4
C-H,[CH2]C(=S)c1ccc(F)cc1 + [H],85.2
C-C,C[C]=S + Fc1cc[c]cc1,100.1
C-H,CC(=S)c1[c]cc(F)cc1 + [H],113.5
C-H,CC(=S)c1c[c]c(F)cc1 + [H],115.1
C-F,CC(=S)c1cc[c]cc1 + [F],126.9

CS(=O)(=O)COC(=O)c1cccc([N+](=O)[O-])c1

bond,radicals formed,bond dissociation enthalpy (kcal/mol)
C-S,C[S](=O)=O + [CH2]OC(=O)c1cccc([N+](=O)[O-])c1,66.2
C-N,CS(=O)(=O)COC(=O)c1c[c]ccc1 + O=[N+][O-],72.0
C-S,[CH3] + O=C(OC[S](=O)=O)c1cccc([N+](=O)[O-])c1,72.2
C-O,[CH2]S(C)(=O)=O + [O]C(=O)c1cccc([N+](=O)[O-])c1,88.3
C-H,CS(=O)(=O)[CH]OC(=O)c1cccc([N+](=O)[O-])c1 + [H],99.3
C-O,CS(=O)(=O)C[O] + O=[C]c1cccc([N+](=O)[O-])c1,100.4
C-H,[CH2]S(=O)(=O)COC(=O)c1cccc([N+](=O)[O-])c1 + [H],104.3
C-C,CS(=O)(=O)CO[C]=O + O=[N+]([O-])c1c[c]ccc1,108.2
C-H,CS(=O)(=O)COC(=O)c1c[c]cc([N+](=O)[O-])c1 + [H],114.1
C-H,CS(=O)(=O)COC(=O)c1[c]ccc([N+](=O)[O-])c1 + [H],114.8
C-H,CS(=O)(=O)COC(=O)c1cc[c]c([N+](=O)[O-])c1 + [H],115.9
C-H,CS(=O)(=O)COC(=O)c1[c]c([N+](=O)[O-])ccc1 + [H],116.2

CN(C)NC(=O)NC1CO1

bond,radicals formed,bond dissociation enthalpy (kcal/mol)
C-N,[CH3] + C[N]NC(=O)NC1CO1,65.1
N-N,C[N]C + [NH]C(=O)NC1CO1,70.6
C-N,CN(C)[NH] + O=[C]NC1CO1,78.4
N-H,CN(C)[N]C(=O)NC1CO1 + [H],83.9
C-N,CN(C)N[C]=O + [NH]C1CO1,93.5
C-H,[CH2]N(C)NC(=O)NC1CO1 + [H],95.6
C-H,CN(C)NC(=O)NC1[CH]O1 + [H],102.1
C-H,CN(C)NC(=O)N[C]1CO1 + [H],103.0
C-N,CN(C)NC([NH])=O + [CH]1CO1,103.3
N-H,CN(C)NC(=O)[N]C1CO1 + [H],105.0

O=C(OC(c1ncn[nH]1)S(=O)(=O)CC=NO)c1nnon1

bond,radicals formed,bond dissociation enthalpy (kcal/mol)
C-S,O=C(O[CH]c1ncn[nH]1)c1nnon1 + O=[S](=O)CC=NO,56.8
C-S,O=C(OC(c1ncn[nH]1)[S](=O)=O)c1nnon1 + [CH2]C=NO,58.5
N-O,[N]=CCS(=O)(=O)C(OC(=O)c1nnon1)c1ncn[nH]1 + [OH],64.3
C-O,[O]C(=O)c1nnon1 + O=S(=O)([CH]c1ncn[nH]1)CC=NO,76.0
O-H,[O]N=CCS(=O)(=O)C(OC(=O)c1nnon1)c1ncn[nH]1 + [H],86.2
C-H,O=C(OC(c1ncn[nH]1)S(=O)(=O)[CH]C=NO)c1nnon1 + [H],89.2
C-H,O=C(O[C](c1ncn[nH]1)S(=O)(=O)CC=NO)c1nnon1 + [H],91.5
C-C,[CH2]S(=O)(=O)C(OC(=O)c1nnon1)c1ncn[nH]1 + [CH]=NO,99.9
C-O,O=[C]c1nnon1 + [O]C(c1ncn[nH]1)S(=O)(=O)CC=NO,100.5
C-H,O=C(OC(c1ncn[nH]1)S(=O)(=O)C[C]=NO)c1nnon1 + [H],107.7
C-C,O=C(O[CH]S(=O)(=O)CC=NO)c1nnon1 + [c]1ncn[nH]1,109.8
C-C,O=[C]OC(c1ncn[nH]1)S(=O)(=O)CC=NO + [c]1nnon1,111.2
N-H,O=C(OC(C1=NC=N[N]1)S(=O)(=O)CC=NO)c1nnon1 + [H],112.5
C-H,O=C(OC(c1n[c]n[nH]1)S(=O)(=O)CC=NO)c1nnon1 + [H],119.6

COC(=O)COC(=O)C(O)C(C)(C)C

bond,radicals formed,bond dissociation enthalpy (kcal/mol)
C-C,COC(=O)COC(=O)[CH]O + C[C](C)C,73.5
C-H,COC(=O)COC(=O)[C](O)C(C)(C)C + [H],86.1
C-C,COC(=O)COC(=O)C(O)[C](C)C + [CH3],87.6
C-O,[CH3] + CC(C)(C)C(O)C(=O)OCC([O])=O,90.5
C-O,COC(=O)COC(=O)[CH]C(C)(C)C + [OH],91.0
C-C,CO[C]=O + [CH2]OC(=O)C(O)C(C)(C)C,92.2
C-C,COC(=O)CO[C]=O + CC(C)(C)[CH]O,92.5
C-H,COC(=O)[CH]OC(=O)C(O)C(C)(C)C + [H],95.7
C-H,[CH2]OC(=O)COC(=O)C(O)C(C)(C)C + [H],100.2
C-O,C[O] + CC(C)(C)C(O)C(=O)OC[C]=O,101.1
C-H,[CH2]C(C)(C)C(O)C(=O)OCC(=O)OC + [H],102.0
C-O,COC(=O)C[O] + CC(C)(C)C(O)[C]=O,102.8
O-H,COC(=O)COC(=O)C([O])C(C)(C)C + [H],109.3

NC(=O)c1cccc(C(=O)CC(=O)O)c1

bond,radicals formed,bond dissociation enthalpy (kcal/mol)
C-C,NC(=O)c1cccc([C]=O)c1 + [CH2]C(=O)O,78.6
C-C,[CH2]C(=O)c1cccc(C(N)=O)c1 + O=[C]O,84.8
C-H,NC(=O)c1cccc(C(=O)[CH]C(=O)O)c1 + [H],91.3
C-C,NC(=O)c1c[c]ccc1 + O=[C]CC(=O)O,99.2
C-N,[NH2] + O=[C]c1cccc(C(=O)CC(=O)O)c1,99.3
C-C,N[C]=O + O=C(O)CC(=O)c1c[c]ccc1,100.5
C-O,NC(=O)c1cccc(C(=O)C[C]=O)c1 + [OH],109.2
O-H,NC(=O)c1cccc(C(=O)CC([O])=O)c1 + [H],109.8
C-H,NC(=O)c1[c]c(C(=O)CC(=O)O)ccc1 + [H],110.4
N-H,[NH]C(=O)c1cccc(C(=O)CC(=O)O)c1 + [H],111.0
C-H,NC(=O)c1[c]ccc(C(=O)CC(=O)O)c1 + [H],111.4
C-H,NC(=O)c1cc[c]c(C(=O)CC(=O)O)c1 + [H],112.4
C-H,NC(=O)c1c[c]cc(C(=O)CC(=O)O)c1 + [H],113.5

CC(=O)OCOC(=O)c1cccc(F)c1

bond,radicals formed,bond dissociation enthalpy (kcal/mol)
C-O,CC([O])=O + [CH2]OC(=O)c1cccc(F)c1,89.6
C-O,[CH2]OC(C)=O + [O]C(=O)c1cccc(F)c1,90.6
C-C,[CH3] + O=[C]OCOC(=O)c1cccc(F)c1,95.0
C-O,C[C]=O + [O]COC(=O)c1cccc(F)c1,96.8
C-O,CC(=O)OC[O] + O=[C]c1cccc(F)c1,97.2
C-H,[CH2]C(=O)OCOC(=O)c1cccc(F)c1 + [H],99.4
C-H,CC(=O)O[CH]OC(=O)c1cccc(F)c1 + [H],100.8
C-C,CC(=O)OCO[C]=O + Fc1c[c]ccc1,107.7
C-H,CC(=O)OCOC(=O)c1c[c]cc(F)c1 + [H],113.4
C-H,CC(=O)OCOC(=O)c1[c]ccc(F)c1 + [H],115.0
C-H,CC(=O)OCOC(=O)c1cc[c]c(F)c1 + [H],115.4
C-H,CC(=O)OCOC(=O)c1[c]c(F)ccc1 + [H],116.7
C-F,CC(=O)OCOC(=O)c1c[c]ccc1 + [F],126.3